**Deprotonation enthalpies, computed (isolated molecules, 298.15 K, ±0.018 eV)**

**OB(O)CS**

ion formed	atom	deprotonation enthalpy (eV)
OB(O)C[S-]	S	14.964
[O-]B(O)CS	O	15.172

**SCC1CCC1**

ion formed	atom	deprotonation enthalpy (eV)
[S-]CC1CCC1	S	15.338